## Electron affinities of radicals (calculated, gas phase, 298.15 K, ±0.02 eV)

| radical | anion | electron affinity (eV) |
| --- | --- | --- |
| [CH2]S(=O)(=O)c1nccc(C=C)n1 | C=Cc1ccnc(S([CH2-])(=O)=O)n1 | 2.330 |
| C#Cc1nccc(OC([CH2])=O)n1 | C#Cc1nccc(OC([CH2-])=O)n1 | 2.714 |
| C=Cc1ccnc([S])n1 | C=Cc1ccnc([S-])n1 | 2.773 |
| [C]#Cc1nccc(N(C)C)n1 | [C-]#Cc1nccc(N(C)C)n1 | 3.332 |
| [C]#Cc1nccc(C2CC2)n1 | [C-]#Cc1nccc(C2CC2)n1 | 3.453 |
| C=Cc1ccnc(C([O])=O)n1 | C=Cc1ccnc(C(=O)[O-])n1 | 3.462 |
| [C]#Cc1nccc(Cl)n1 | [C-]#Cc1nccc(Cl)n1 | 3.730 |
| [C]#Cc1nccc(OC(C)=O)n1 | [C-]#Cc1nccc(OC(C)=O)n1 | 3.732 |
| [C]#Cc1nccc(C=O)n1 | [C-]#Cc1nccc(C=O)n1 | 3.761 |